**Calculated acidities (gas phase, 298.15 K, ±2 kJ/mol)**

Cc1c[nH]c2cc(CN)ccc12:

| ion formed | atom | deprotonation enthalpy (kJ/mol) |
| --- | --- | --- |
| Cc1c[n-]c2cc(CN)ccc12 | N | 1457.8 |
| Cc1c[nH]c2cc(C[NH-])ccc12 | N | 1637.7 |

CC(=O)c1cc(Cl)nc(C(=O)O)n1:

| ion formed | atom | deprotonation enthalpy (kJ/mol) |
| --- | --- | --- |
| CC(=O)c1cc(Cl)nc(C(=O)[O-])n1 | O | 1396.1 |
| [CH2-]C(=O)c1cc(Cl)nc(C(=O)O)n1 | C | 1432.9 |

C=COCc1ccc(N)cc1:

| ion formed | atom | deprotonation enthalpy (kJ/mol) |
| --- | --- | --- |
| C=COCc1ccc([NH-])cc1 | N | 1514.2 |

O=[N+]([O-])CC(=NO)c1ccccc1:

| ion formed | atom | deprotonation enthalpy (kJ/mol) |
| --- | --- | --- |
| O=[N+]([O-])CC(=N[O-])c1ccccc1 | O | 1414.7 |
| O=[N+]([O-])[CH-]C(=NO)c1ccccc1 | C | 1416.7 |